Conformers (computed, gas phase, atoms numbered as in the SMILES, hydrogens last, ±0.1 kcal/mol):

FC(F)(F)[C@@H]1CCC=C1Oc1ccccc1

conformer: shape | relative energy (kcal/mol)
1: F1-C2-C5-C6 175°; C8-C9-O10-C11 -8°; C9-O10-C11-C12 -77° | 0.00
2: F1-C2-C5-C6 65°; C8-C9-O10-C11 -6°; C9-O10-C11-C12 99° | 0.48
3: F1-C2-C5-C6 -54°; C8-C9-O10-C11 -8°; C9-O10-C11-C12 109° | 0.52
4: F1-C2-C5-C6 55°; C8-C9-O10-C11 132°; C9-O10-C11-C12 -34° | 0.56
5: F1-C2-C5-C6 -57°; C8-C9-O10-C11 117°; C9-O10-C11-C12 -27° | 1.57

FC(F)(F)OC1=CCCC1

1: F1-C2-O5-C6 61°; C2-O5-C6-C7 0° | 0.00
2: F1-C2-O5-C6 -50°; C2-O5-C6-C7 150° | 0.78

17
FC(F)(F)OC1=CCCC1 conformer 1, 0.00 kcal/mol
F -1.4568 -0.4069 2.6365
C -0.9799 0.8100 2.3780
F -1.9499 1.4964 1.7757
F -0.7043 1.4004 3.5263
O 0.1570 0.7787 1.6558
C 0.1309 0.2019 0.3992
C -0.8728 -0.3566 -0.2733
C -0.3601 -0.9097 -1.5771
C 1.0276 -0.2518 -1.7244
C 1.4508 0.1411 -0.3002
H -1.8900 -0.4607 0.0670
H -0.2856 -1.9989 -1.5218
H -1.0132 -0.6775 -2.4173
H 0.9279 0.6518 -2.3242
H 1.7508 -0.8986 -2.2148
H 1.9804 1.0916 -0.2571
H 2.0873 -0.6111 0.1717

17
FC(F)(F)OC1=CCCC1 conformer 2, 0.78 kcal/mol
F -0.8871 -1.8556 1.9073
C -0.9447 -2.3558 0.6722
F -0.8311 -3.6686 0.7431
F -2.1583 -2.0718 0.1914
O 0.0431 -1.8990 -0.1163
C 0.2551 -0.5277 -0.1628
C 1.4613 -0.0209 -0.3966
C 1.3728 1.4679 -0.5755
C -0.0330 1.7992 -0.0343
C -0.8444 0.4962 -0.1378
H 2.3590 -0.6084 -0.5105
H 1.4698 1.7294 -1.6323
H 2.1545 2.0057 -0.0405
H -0.5045 2.6266 -0.5588
H 0.0509 2.0747 1.0161
H -1.5343 0.3720 0.6940
H -1.4290 0.4361 -1.0588

FC(F)(F)OC1=CCC[C@@H]1CCl

1: F1-C2-O5-C6 60°; C2-O5-C6-C7 0°; C9-C10-C11-Cl12 -55° | 0.00
2: F1-C2-O5-C6 -61°; C2-O5-C6-C7 0°; C9-C10-C11-Cl12 71° | 0.20
3: F1-C2-O5-C6 -74°; C2-O5-C6-C7 -133°; C9-C10-C11-Cl12 -55° | 0.99
4: F1-C2-O5-C6 60°; C2-O5-C6-C7 0°; C9-C10-C11-Cl12 165° | 2.27
5: F1-C2-O5-C6 -54°; C2-O5-C6-C7 -86°; C9-C10-C11-Cl12 168° | 3.22

FC(F)(F)OC1=CCC[C@@H]1c1ccc(Cl)cc1

1: F1-C2-O5-C6 59°; C2-O5-C6-C7 7°; C9-C10-C11-C12 100° | 0.00
2: F1-C2-O5-C6 60°; C2-O5-C6-C7 2°; C9-C10-C11-C12 110° | 0.05
3: F1-C2-O5-C6 49°; C2-O5-C6-C7 -143°; C9-C10-C11-C12 108° | 0.86
4: F1-C2-O5-C6 177°; C2-O5-C6-C7 -112°; C9-C10-C11-C12 -74° | 1.21